Reaction enthalpies from bond strengths, calculated (isolated molecules, 298.15 K, bond dissociation enthalpies in kcal/mol, ±0.5 kcal/mol):

C#Cc1c[nH]c(C(C)=O)n1 + ammonia, N → CC(=O)c1nc(N)c[nH]1 + acetylene, C#C; broken C-C in C#Cc1c[nH]c(C(C)=O)n1 144.0, N-H in ammonia, N 107.2; formed C-N in CC(=O)c1nc(N)c[nH]1 108.8, C-H in acetylene, C#C 133.2; ΔH 251.2 - 242.0 = 9.2 kcal/mol